## Reaction enthalpies from bond strengths (computed, isolated molecules, 298.15 K, bond dissociation enthalpies in kcal/mol, ±0.6 kcal/mol)

CC(=O)c1ccncc1-c1ccccc1 + Cl → CC(=O)c1ccncc1Cl + c1ccccc1; broken C-C in CC(=O)c1ccncc1-c1ccccc1 114.9, Cl-H in Cl 103.0; formed C-Cl in CC(=O)c1ccncc1Cl 92.2, C-H in c1ccccc1 112.6; ΔH 217.9 - 204.8 = 13.1 kcal/mol